# Torsional profiles of FC(F)(F)c1ccc(C2=NCCO2)cc1, computed (isolated molecules, the rest relaxed at each angle, atoms numbered as in the SMILES, hydrogens last, from a machine-learned potential, ±0.4 kJ/mol)

F1-C2-C5-C6 angle (degrees): torsional energy (kJ/mol)
0: 0.3
15: 0.2
30: 0.1
45: 0.0
60: 0.0
75: 0.0
90: 0.1
105: 0.2
120: 0.3
135: 0.2
150: 0.1
165: 0.0
180: 0.0
195: 0.0
210: 0.1
225: 0.2
240: 0.3
255: 0.2
270: 0.1
285: 0.0
300: 0.0
315: 0.0
330: 0.1
345: 0.2